Calculated geometry (isolated molecules, Å, at the energy minimum):

19
C6H9N3O
C -2.30 -0.98 0.08
H -0.50 0.30 3.37
C 0.14 -0.19 -0.59
H 1.98 -1.14 -2.26
H -0.32 -1.17 -2.46
H 0.72 1.84 1.21
N -1.61 -0.29 1.00
C 1.93 -0.06 -2.12
H 1.34 0.39 -2.91
N -1.89 -1.31 -1.13
H 1.36 0.36 1.84
H -1.08 1.67 2.78
H 2.94 0.35 -2.13
C -0.65 -0.90 -1.47
H -3.29 -1.30 0.36
C -0.39 0.11 0.67
N -0.21 1.17 2.94
O 1.40 0.26 -0.84
C 0.43 0.90 1.67

Structure: COc1cncnc1CN

13
C4H5N3O
H -2.00 -1.66 -2.40
H 1.77 1.15 2.51
H 0.31 1.70 -1.70
H 0.17 0.36 2.56
N -0.88 0.09 -2.22
C 1.11 0.44 2.02
C -1.37 -1.07 -1.74
O 0.89 0.98 0.71
N -0.40 -0.88 0.32
C -0.12 0.76 -1.39
C 0.11 0.25 -0.09
N -1.18 -1.57 -0.54
H 1.58 -0.54 1.96

Structure: COc1cncnn1

39
C13H22N2O2
C -1.22 0.97 -3.16
C 1.44 1.43 2.83
H 2.73 -0.12 -2.41
H 2.23 1.48 3.58
C -1.11 -0.40 -3.47
C -0.21 -0.04 0.51
H 2.22 -0.37 1.93
H -3.73 -0.23 -3.49
H -3.86 -1.40 -4.82
H -0.72 1.18 3.00
C 1.16 0.63 0.38
H 0.66 -1.72 -3.08
O -2.01 -1.24 -4.05
C -0.67 -1.41 2.65
H 1.02 1.65 0.01
O 1.96 -0.10 -0.58
H 0.81 -1.84 1.14
N -0.09 1.42 -2.60
H 2.96 1.10 1.37
C 0.16 -0.66 3.69
H -0.61 -0.13 -0.49
H 2.23 1.51 -1.84
C 0.19 0.87 3.52
H -2.03 1.65 -3.33
H 0.13 1.34 4.51
C -0.19 -1.41 1.20
H -1.69 -1.01 2.68
H -3.09 0.18 -5.10
C -3.24 -0.63 -4.38
C 2.00 0.66 1.65
C 1.98 0.44 -1.85
H -0.84 -2.08 0.65
N 0.72 0.35 -2.56
C 0.15 -0.77 -3.06
H 1.18 -1.05 3.72
H -0.88 0.64 1.04
H -0.27 -0.89 4.67
H 1.24 2.47 2.53
H -0.75 -2.46 2.98

Structure: COc1cnn(COC2CCCCCCC2)c1

21
C6H11N2OP
C 1.19 -1.87 -3.12
H 1.80 -2.17 -3.96
H 2.61 1.30 -0.71
C 0.03 -0.70 -0.82
C -1.97 1.84 1.34
H -2.41 2.10 0.37
H -1.35 0.13 3.74
H -0.15 -0.97 3.05
H 0.21 -1.54 -3.47
H -2.72 2.00 2.11
C 1.22 -0.32 -1.39
H -0.69 -1.45 -1.08
N -0.15 0.12 0.26
H 0.13 0.78 2.99
P -1.51 0.07 1.34
C 1.70 0.74 -0.59
H 1.06 -2.71 -2.43
H -1.10 2.46 1.52
O 1.87 -0.81 -2.48
C -0.63 0.00 2.93
N 0.87 1.00 0.40

Structure: COc1cnn(P(C)C)c1

18
C5H7BN2O3
N 0.61 -2.40 -0.53
H -2.13 0.99 1.83
H -1.27 -2.97 0.04
H 3.43 -0.46 -1.25
H -0.38 1.23 0.29
C 1.12 -0.14 -0.41
H 2.77 2.78 -0.59
O 3.46 0.50 -1.13
H -2.73 1.23 0.17
O 2.01 2.22 -0.40
C -2.75 0.57 1.04
C -1.05 -0.84 0.24
N 1.48 -1.39 -0.70
H -3.77 0.45 1.39
C -0.60 -2.13 -0.08
C -0.15 0.20 0.07
O -2.31 -0.74 0.69
B 2.26 0.91 -0.66

Structure: COc1cnnc(B(O)O)c1

22
C7H11N3O
H 0.74 0.21 2.41
H 0.63 1.76 1.56
C -1.45 -0.45 -1.12
C 1.28 0.90 1.76
H 2.15 1.27 2.28
C 3.04 -0.31 0.53
N 1.22 -1.09 -1.25
C 0.77 -0.25 -0.32
H -2.90 1.62 -0.27
N 0.37 -1.60 -2.14
H 3.04 -1.30 1.01
C -0.60 0.09 -0.19
O -2.78 -0.24 -1.18
N 1.71 0.29 0.52
H 3.39 -0.43 -0.49
H -0.94 0.75 0.59
C -3.34 0.62 -0.20
H -3.18 0.22 0.80
H 3.71 0.35 1.07
C -0.91 -1.30 -2.10
H -1.55 -1.75 -2.85
H -4.40 0.66 -0.41

Structure: COc1cnnc(N(C)C)c1